## Bond strengths, calculated (gas phase, 298.15 K, some bonds left out, machine-learned potential, ±2 kJ/mol)

### CC(C)(C)C1C=COC=C1

bond: radicals formed | bond dissociation enthalpy (kJ/mol)
C-H: CC(C)(C)C1C=[C]OC=C1 + [H] | 472.8
C-H: CC(C)(C)C1[C]=COC=C1 + [H] | 469.4
C-H: [CH2]C(C)(C)C1C=COC=C1 + [H] | 426.4
C-C: [CH3] + C[C](C)C1C=COC=C1 | 364.1
C-H: CC(C)(C)[C]1C=COC=C1 + [H] | 317.4
C-C: C[C](C)C + [CH]1C=COC=C1 | 255.3

### CC1C=COC=C1

C-H: CC1C=[C]OC=C1 + [H] | 474.9
C-H: CC1[C]=COC=C1 + [H] | 473.2
C-H: [CH2]C1C=COC=C1 + [H] | 427.8
C-H: C[C]1C=COC=C1 + [H] | 310.2
C-C: [CH3] + [CH]1C=COC=C1 | 268.8

### CCC1C=COC=C1

C-H: CCC1C=[C]OC=C1 + [H] | 474.4
C-H: CCC1[C]=COC=C1 + [H] | 472.3
C-H: [CH2]CC1C=COC=C1 + [H] | 424.1
C-H: C[CH]C1C=COC=C1 + [H] | 414.8
C-C: [CH3] + [CH2]C1C=COC=C1 | 378.1
C-H: CC[C]1C=COC=C1 + [H] | 311.1
C-C: [CH2]C + [CH]1C=COC=C1 | 265.3

### CN(C)C1C=COC=C1

C-H: CN(C)C1C=[C]OC=C1 + [H] | 470.7
C-H: CN(C)C1[C]=COC=C1 + [H] | 470.2
C-H: [CH2]N(C)C1C=COC=C1 + [H] | 382.1
C-H: CN(C)[C]1C=COC=C1 + [H] | 315.9
C-N: C[N]C + [CH]1C=COC=C1 | 230.6